Proton affinities, computed (isolated molecules, 298.15 K, ±2 kJ/mol)

C=Cc1ccc2c(C(C)=O)c[nH]c2c1:

ion formed,atom,proton affinity (kJ/mol)
C=Cc1ccc2c(C(C)=[OH+])c[nH]c2c1,O,921

C=Cc1ccc2c(C(N)=O)c[nH]c2c1:

ion formed,atom,proton affinity (kJ/mol)
C=Cc1ccc2c(C(N)=[OH+])c[nH]c2c1,O,926

C=Cc1ccc2c(C=O)c[nH]c2c1:

ion formed,atom,proton affinity (kJ/mol)
C=Cc1ccc2c(C=[OH+])c[nH]c2c1,O,907